Conformers of F[C@@H](O/C=C\c1ccc2c(c1)CCS2)n1ccnc1, calculated (gas phase, atoms numbered as in the SMILES, hydrogens last, machine-learned potential, ±0.1 kcal/mol)

{"conformer": "1", "shape": "F1-C2-O3-C4 -99°; C2-O3-C4-C5 -64°; C4-C5-C6-C7 138°; F1-C2-N15-C16 83°", "relative_energy_kcal_per_mol": 0.00}
{"conformer": "2", "shape": "F1-C2-O3-C4 -77°; C2-O3-C4-C5 180°; C4-C5-C6-C7 174°; F1-C2-N15-C16 44°", "relative_energy_kcal_per_mol": 0.40}
{"conformer": "3", "shape": "F1-C2-O3-C4 59°; C2-O3-C4-C5 147°; C4-C5-C6-C7 18°; F1-C2-N15-C16 37°", "relative_energy_kcal_per_mol": 0.48}
{"conformer": "4", "shape": "F1-C2-O3-C4 59°; C2-O3-C4-C5 150°; C4-C5-C6-C7 16°; F1-C2-N15-C16 38°", "relative_energy_kcal_per_mol": 0.51}
{"conformer": "5", "shape": "F1-C2-O3-C4 -92°; C2-O3-C4-C5 -68°; C4-C5-C6-C7 146°; F1-C2-N15-C16 85°", "relative_energy_kcal_per_mol": 0.58}